## Electron affinities of radicals, calculated (isolated molecules, 298.15 K, from a machine-learned potential, ±0.5 kcal/mol)

radical	anion	electron affinity (kcal/mol)
[O]S(=O)(=O)C[N+](=O)[O-]	O=[N+]([O-])CS(=O)(=O)[O-]	122.4